Geometry, calculated (gas phase, Å, at the energy minimum):

22
C7H12OS2
C -1.7181 1.3253 -0.9503
H 0.5487 2.2000 0.1821
H 0.7923 -1.3145 2.5846
H -1.3423 1.4364 -1.9693
H -2.7901 1.1539 -0.9761
S 0.0014 -2.5895 -0.3940
H 1.4644 0.9681 2.5254
H -1.0363 -1.7329 -2.3922
C 0.6626 -1.1224 0.4177
H 1.7503 -1.1731 0.3696
C 0.2544 -0.7397 1.8343
S 0.8233 -0.2326 -2.0738
H -0.8122 -0.8957 1.9733
C 0.2545 0.1044 -0.3886
C 0.9215 1.2072 0.4217
O -1.1517 0.1905 -0.3238
H -1.5197 2.2405 -0.3890
H 1.9930 1.1970 0.2268
H -0.2295 1.3455 2.2772
C 0.6087 0.7763 1.8812
H 0.5297 -2.4962 -2.7633
C -0.0046 -1.8486 -2.0734

Structure: CO[C@@]12CCC[C@H]1SCS2

53
C17H29N3O3S
C -0.6876 0.5593 3.3960
H -0.3300 4.0040 2.5080
C -1.0478 -1.2176 -0.8851
C 0.5031 1.0295 1.1745
C -0.6311 0.2621 1.8916
O 3.4417 -1.0879 1.4975
C -0.4798 3.2172 1.7706
N 0.6758 2.3232 1.8335
C -0.6349 0.2712 -2.9035
H 0.1877 0.4138 5.3193
H -2.5230 0.2773 -0.6656
H -3.1572 -0.8076 -2.7069
H 3.5541 -1.8341 2.0907
C -0.4251 -1.8803 0.3415
S -0.0248 1.4002 -0.5947
H 0.6492 -1.9586 0.1985
H -1.4480 -2.9071 -3.9779
H -3.8279 -2.0485 -1.6350
C -0.1026 -0.1791 -1.5377
N 2.1459 -0.6445 1.8066
H 0.7836 -0.8115 4.1643
H 2.7741 2.4949 1.7721
H 2.2254 0.9129 -2.0518
H -1.5558 0.6894 1.5085
C 1.8870 3.0551 1.4855
H 1.3278 0.8464 4.0190
C 2.1542 -0.1292 -2.3700
H -0.8068 -2.9024 0.3886
H 2.5512 0.7227 0.3434
H -1.7730 -1.5050 1.9611
C -0.8998 -2.2564 -3.2937
H 1.9690 -0.1634 -3.4450
H 1.8841 3.9852 2.0502
H -0.0077 1.0777 -3.2850
H -1.6176 0.7111 -2.7394
C 1.8413 0.3477 1.0740
C -0.7422 -1.2613 1.7033
C -2.9457 -1.4454 -1.8455
O 1.1520 -0.8170 -1.6441
H 0.1721 -0.8803 -4.5523
H -1.3936 2.6923 2.0278
H -1.5548 -0.6568 -4.5981
C -0.7215 -0.8711 -3.9283
O -1.7094 1.0256 3.8580
C -1.6099 -2.2064 -1.9584
H 0.0775 -2.7136 -3.1361
H -1.6869 -3.2084 -1.5392
N -2.4280 -0.7313 -0.6576
H -0.5980 3.6819 0.7854
H 1.9484 3.3024 0.4180
C 0.4772 0.2244 4.2898
H -0.0994 -1.7626 2.4256
H 3.0877 -0.6402 -2.1519

Structure: CO[C@@]12CCC[C@@H]3CN[C@@]31CC[C@@H](C(C)=O)[C@](/C=N/O)(N(C)C)S2

53
C17H29N3O3S
C 0.0749 1.7847 -0.1222
H -4.7335 -3.0547 -0.3514
H -2.6626 -0.5425 -0.5355
H 1.8597 -0.5000 -0.8518
C 0.9935 4.0051 0.7482
O 0.9106 -2.3347 -3.0818
H 1.7457 -2.2105 0.8220
H 2.3297 2.9540 2.1227
H -0.7188 3.3880 -1.9892
H 1.6020 -3.8794 0.2468
H -1.6746 -3.4050 1.4026
N -2.9440 -2.5471 -0.2149
C 1.2828 3.2520 2.0957
H -0.6201 2.2476 2.5811
H 2.8027 0.8355 2.8597
C -0.7126 -1.5027 -0.1686
H -2.0709 3.8144 -0.9162
H 3.3638 -0.4345 1.7596
H -1.7300 -3.3796 -2.3050
C 1.0150 1.4337 -1.2732
H 1.1279 3.9320 2.9335
H -2.2359 -1.8888 -3.0843
C -1.4316 -2.6205 -3.0262
H 1.6995 -2.5727 -0.9242
C 1.3066 -2.8514 0.0465
C 2.4842 0.0808 2.1375
H 0.7751 5.0545 0.9421
H -1.9866 1.6703 0.0247
C -0.1845 3.2577 0.1825
H 0.6418 1.9169 -2.1755
C -0.1779 -0.8767 -1.5104
N -0.1499 -2.8006 0.0742
O 1.8548 0.6627 1.0123
H -0.3359 -4.5316 1.1991
H 1.8295 -0.6407 2.6300
H 1.5521 -0.2045 -2.5330
H -1.2672 -3.0843 -3.9947
C -0.1365 -1.9977 -2.5726
H 1.8609 3.9607 0.0902
C 0.4135 1.9904 2.3600
N -1.3254 1.7496 -0.7469
H -0.1118 -3.0699 2.1792
C -2.2189 -1.5076 -0.3067
C 0.4879 1.0263 1.1629
H 0.7857 1.4879 3.2523
C -0.6013 -3.4795 1.2883
S -0.6005 -0.4068 1.4362
O -4.2910 -2.2079 -0.4431
H -0.9649 -0.1940 -1.8338
H -0.9084 3.2414 0.9991
H 2.0152 1.8228 -1.0863
C 1.1361 -0.0779 -1.5344
C -1.1559 3.2344 -1.0071

Structure: CO[C@@]12CCC[C@H]3CN[C@@]31CC[C@@H](C(C)=O)[C@@](/C=N/O)(N(C)C)S2

44
C14H27NO2
C -3.7798 -1.2279 2.8972
H -0.9039 1.2489 1.2720
H -3.7324 -2.2655 2.5567
C -1.9060 -0.6103 1.3335
H -4.5430 -0.7062 2.3204
H 1.1554 2.9535 -2.9096
H -0.3657 -1.8540 -2.2188
H -4.1117 -1.2379 3.9348
C 0.6805 -1.3272 -0.4307
H -3.6408 -0.6251 0.4330
H -1.2481 -2.2715 3.4161
C 1.2489 0.3782 -2.9939
C 0.3155 2.5279 -0.9987
H 0.1869 -2.0631 0.2087
H 0.9827 -2.9089 -1.8516
H -0.6708 2.3893 -1.4496
H 0.1734 0.5420 -3.1070
H 1.4348 -1.5810 -3.8345
N 1.4184 2.6628 -1.9765
H 0.1095 -0.0638 1.8620
C -1.4312 -1.2411 3.7287
C 3.8582 1.7137 -0.8066
H 2.5985 -1.2250 -2.5750
H -1.7245 -1.6641 1.0791
O -2.8616 -0.0676 0.4220
C -2.4124 -0.5621 2.7777
C 0.6690 -1.8626 -1.8615
C 1.7557 1.2374 -1.8476
H 1.7109 -1.2470 -0.0679
H 3.7225 1.2976 0.1947
H -2.5125 0.4921 3.0535
H 0.2687 3.3386 -0.2729
C 1.5508 -1.1125 -2.8550
H -0.8427 0.0692 -1.0014
H 4.9072 1.6302 -1.0774
H -0.4732 -0.7281 3.7745
H 1.7319 0.7613 -3.8967
H 1.5704 1.3288 0.3207
O 3.1367 0.9788 -1.7758
C -0.0244 0.0260 -0.2774
C -0.6405 0.1985 1.1134
H 3.5615 2.7620 -0.8100
H -1.8396 -1.2703 4.7383
C 0.9169 1.1859 -0.5413

Structure: CO[C@@]12CCCC[C@@H](C[C@H](O)C(C)C)[C@@H]1CN2